Computed conformers of C#CCCBNC(C)=O (gas phase, atoms numbered as in the SMILES, hydrogens last, ±0.4 kJ/mol)

conformer  shape                                                                   relative energy (kJ/mol)
1          C2-C3-C4-B5 -60°; C3-C4-B5-N6 136°; C4-B5-N6-C7 180°; B5-N6-C7-C8 0°    0.00
2          C2-C3-C4-B5 176°; C3-C4-B5-N6 140°; C4-B5-N6-C7 178°; B5-N6-C7-C8 1°    2.83
3          C2-C3-C4-B5 59°; C3-C4-B5-N6 64°; C4-B5-N6-C7 -178°; B5-N6-C7-C8 0°     6.74
4          C2-C3-C4-B5 -63°; C3-C4-B5-N6 173°; C4-B5-N6-C7 0°; B5-N6-C7-C8 -177°   9.74
5          C2-C3-C4-B5 180°; C3-C4-B5-N6 -179°; C4-B5-N6-C7 0°; B5-N6-C7-C8 -180°  11.69